# Bond lengths and angles, computed (isolated molecules, atoms numbered as in the SMILES, hydrogens last)

## CC(C)[C@H]1CC[C@H](N[C@@H]2CCN2)c2nccnc21

bond	length (Å)
C1-C2	1.525
C2-C3	1.524
C2-C4	1.542
C4-C5	1.530
C5-C6	1.520
C6-C7	1.523
C7-N8	1.453
N8-C9	1.437
C9-C10	1.553
C10-C11	1.537
C11-N12	1.481
C7-C13	1.513
C13:N14	1.333
N14:C15	1.333
C15:C16	1.385
C16:N17	1.332
N17:C18	1.335
C18-C4	1.514
N12-C9	1.472
C18:C13	1.407

angle	value (degrees)
C1-C2-C3	110.8
C1-C2-C4	112.8
C3-C2-C4	111.0
C2-C4-C5	113.6
C2-C4-C18	110.9
C5-C4-C18	112.6
C4-C5-C6	112.1
C5-C6-C7	109.6
C6-C7-N8	112.4
C6-C7-C13	109.2
N8-C7-C13	110.4
C7-N8-C9	116.5
N8-C9-C10	124.3
N8-C9-N12	114.9

## CC(C)[C@H]1CC[C@@H](N[C@H]2CCN2)c2nccnc21

bond	length (Å)
C1-C2	1.525
C2-C3	1.524
C2-C4	1.541
C4-C5	1.528
C5-C6	1.520
C6-C7	1.523
C7-N8	1.470
N8-C9	1.432
C9-C10	1.533
C10-C11	1.539
C11-N12	1.494
C7-C13	1.506
C13:N14	1.337
N14:C15	1.330
C15:C16	1.389
C16:N17	1.330
N17:C18	1.339
C18-C4	1.514
N12-C9	1.508
C18:C13	1.402

angle	value (degrees)
C1-C2-C3	110.5
C1-C2-C4	112.8
C3-C2-C4	111.1
C2-C4-C5	113.6
C2-C4-C18	111.1
C5-C4-C18	111.4
C4-C5-C6	111.2
C5-C6-C7	110.6
C6-C7-N8	111.3
C6-C7-C13	110.8
N8-C7-C13	108.0
C7-N8-C9	113.7
N8-C9-C10	116.1
N8-C9-N12	118.5

## NCc1cn(CC[C@H]2NCCC[C@H]2Br)cn1

bond	length (Å)
N1-C2	1.464
C2-C3	1.494
C3:C4	1.370
C4:N5	1.377
N5-C6	1.449
C6-C7	1.525
C7-C8	1.519
C8-N9	1.455
N9-C10	1.463
C10-C11	1.526
C11-C12	1.525
C12-C13	1.521
C13-Br14	1.970
N5:C15	1.357
C15:N16	1.314
N16:C3	1.378
C13-C8	1.528

angle	value (degrees)
N1-C2-C3	114.6
C2-C3-C4	129.4
C2-C3-N16	120.7
C4-C3-N16	109.8
C3-C4-N5	106.1
C4-N5-C6	126.8
C4-N5-C15	106.4
C6-N5-C15	126.2
N5-C6-C7	112.0
C6-C7-C8	112.1
C7-C8-N9	110.6
C7-C8-C13	113.9
N9-C8-C13	113.4
C8-N9-C10	111.6

## CO[C@](C)(O)C(=O)O

bond	length (Å)
C1-O2	1.417
O2-C3	1.403
C3-C4	1.511
C3-O5	1.393
C3-C6	1.539
C6=O7	1.206
C6-O8	1.334

angle	value (degrees)
C1-O2-C3	114.6
O2-C3-C4	106.3
O2-C3-O5	112.1
O2-C3-C6	109.1
C4-C3-O5	109.9
C4-C3-C6	112.0
O5-C3-C6	107.5
C3-C6-O7	123.2
C3-C6-O8	113.0
O7-C6-O8	123.7

## C[P@H]c1ccccc1

bond	length (Å)
C1-P2	1.846
P2-C3	1.827
C3:C4	1.398
C4:C5	1.389
C5:C6	1.392
C6:C7	1.389
C7:C8	1.391
C8:C3	1.396

angle	value (degrees)
C1-P2-C3	99.7
P2-C3-C4	123.0
P2-C3-C8	118.3
C4-C3-C8	118.7
C3-C4-C5	120.7
C4-C5-C6	120.1
C5-C6-C7	119.8
C6-C7-C8	120.0
C7-C8-C3	120.8